## Geometry and vibrations, calculated (isolated molecules, Å, at the energy minimum)

### CSc1cccc(/C=C\c2ccncc2)c1, C14H13NS

Frequencies (harmonic, cm-1): 29, 32, 56, 62, 105, 148, 182, 207, 252, 264, 274, 347, 384, 415, 425, 445, 474, 516, 529, 598, 675, 685, 694, 723, 748, 751, 761, 804, 810, 855, 890, 900, 909, 935, 974, 983, 988, 992, 992, 1004, 1007, 1013, 1090, 1104, 1107, 1128, 1178, 1190, 1230, 1241, 1244, 1272, 1305, 1346, 1357, 1362, 1433, 1443, 1454, 1476, 1492, 1510, 1529, 1592, 1614, 1635, 1642, 1682, 3043, 3133, 3147, 3148, 3167, 3170, 3173, 3177, 3184, 3192, 3202, 3202, 3224
Zero-point energy: 145.3 kcal/mol
Entropy at 298.15 K (vibrations below 60 cm^-1 counted as 60): 501.3 J/(mol K)
Rotational constants (GHz): 0.673, 0.392, 0.282

29
C14H13NS
C 1.743 1.075 -0.106
S -3.180 -0.455 0.838
C -2.553 1.226 0.942
C 0.016 -2.721 -1.471
N 1.234 2.408 2.325
C -1.917 -1.278 -0.066
C 0.166 -1.345 -1.306
H 2.802 0.808 -1.986
H 0.765 -3.280 -2.017
H 1.705 -1.085 -2.813
C -1.084 -3.374 -0.922
H -1.571 1.252 1.411
C -0.823 -0.627 -0.624
C 1.997 0.394 -1.389
C 1.650 2.464 -0.042
H 1.292 4.151 1.238
H -3.260 1.764 1.568
H -0.723 0.443 -0.539
C 1.387 3.074 1.179
C -2.043 -2.665 -0.216
H -2.892 -3.176 0.218
C 1.358 1.078 2.264
H 1.247 0.548 3.201
C 1.342 -0.670 -1.879
H 1.684 -0.703 1.112
H 1.761 3.065 -0.935
C 1.607 0.375 1.094
H -1.192 -4.442 -1.042
H -2.517 1.698 -0.037

### N#CCc1ccc(CCO)o1, C8H9NO2

Frequencies (harmonic, cm-1): 35, 47, 91, 121, 148, 213, 245, 342, 355, 369, 396, 464, 482, 617, 633, 700, 731, 810, 861, 871, 930, 944, 962, 985, 1000, 1034, 1071, 1101, 1191, 1216, 1226, 1231, 1238, 1272, 1345, 1371, 1389, 1417, 1440, 1468, 1478, 1519, 1622, 1667, 2309, 3015, 3047, 3052, 3092, 3103, 3108, 3260, 3271, 3828
Zero-point energy: 99.7 kcal/mol
Entropy at 298.15 K (vibrations below 60 cm^-1 counted as 60): 428.5 J/(mol K)
Rotational constants (GHz): 2.736, 0.566, 0.485

20
C8H9NO2
C 0.198 -0.777 1.146
C 0.155 1.445 1.014
C -0.686 1.106 -2.533
H 1.388 1.293 -2.031
O 0.340 -0.436 -0.168
C 0.425 1.544 -1.582
H -0.037 0.345 2.983
H 1.118 -2.702 1.074
H -0.499 -0.780 -2.133
H 0.099 2.489 1.266
O -0.566 -0.247 -2.929
H -0.631 -2.729 0.908
C 0.084 0.329 1.914
C 0.060 -2.497 2.860
C 0.195 -2.240 1.428
C 0.311 0.938 -0.232
H 0.386 2.627 -1.459
N -0.049 -2.689 3.994
H -1.660 1.294 -2.071
H -0.628 1.690 -3.449

### NS(=O)(=O)c1nnnn1/C=C/[C@H]1CC[C@H](CO[C@@H]2CCNC2)NC1, C13H23N7O3S

Frequencies (harmonic, cm-1): 6, 6, 16, 28, 35, 53, 65, 72, 97, 116, 127, 164, 167, 183, 226, 239, 254, 266, 284, 294, 308, 332, 346, 374, 406, 418, 433, 449, 463, 475, 488, 506, 544, 580, 593, 624, 672, 677, 702, 717, 733, 779, 814, 822, 831, 854, 868, 875, 896, 909, 916, 936, 942, 960, 966, 978, 987, 1006, 1025, 1032, 1039, 1065, 1080, 1100, 1106, 1108, 1114, 1120, 1126, 1149, 1154, 1170, 1177, 1203, 1219, 1221, 1240, 1258, 1266, 1269, 1281, 1289, 1291, 1299, 1317, 1321, 1328, 1332, 1340, 1349, 1361, 1369, 1378, 1381, 1402, 1405, 1418, 1435, 1438, 1448, 1469, 1485, 1486, 1487, 1492, 1499, 1502, 1508, 1515, 1527, 1601, 1722, 2951, 2955, 2990, 2994, 3009, 3010, 3020, 3022, 3035, 3048, 3068, 3079, 3083, 3087, 3100, 3102, 3134, 3174, 3236, 3502, 3534, 3547, 3646
Zero-point energy: 245.8 kcal/mol
Entropy at 298.15 K (vibrations below 60 cm^-1 counted as 60): 671.7 J/(mol K)
Rotational constants (GHz): 0.628, 0.065, 0.062

47
C13H23N7O3S
C 1.313 0.492 0.618
C -1.391 0.355 -0.383
N 1.180 -3.927 5.783
H 2.101 -1.925 1.806
N -1.525 -3.721 6.952
N 2.152 -3.277 3.940
H -1.504 -4.721 6.815
S -1.343 -2.884 5.589
C -0.536 1.620 -0.470
H 1.274 3.392 -3.237
H 1.131 0.917 -1.369
C 0.816 3.156 -4.195
O -2.194 -3.451 4.602
H -0.741 2.240 0.410
O -1.380 -1.500 5.907
H -0.504 0.429 -4.802
H -0.255 3.352 -1.685
H 0.640 4.093 -4.744
C -0.967 -0.507 0.802
H -1.165 0.034 1.733
C 0.313 -3.234 5.081
H -1.923 2.733 -1.697
H 0.705 -1.377 -0.212
H -2.445 0.627 -0.295
H -1.361 3.114 -4.054
C -0.865 2.445 -1.695
O -0.577 1.660 -2.837
C 0.331 -2.047 2.886
H 0.527 2.512 -6.760
H -0.718 -1.837 3.024
H -1.276 -0.208 -1.312
C 0.727 1.739 -6.004
C 0.520 -0.824 0.717
H 1.178 1.044 1.553
N 0.898 1.347 -0.480
N 1.626 2.209 -4.955
H 2.460 2.640 -5.328
C -0.546 1.434 -5.216
C 1.053 -1.651 1.842
H -0.922 -3.407 7.700
N 2.315 -3.932 5.038
H 2.379 0.284 0.517
H -1.447 1.526 -5.818
H 1.136 0.865 -6.507
H -1.556 -1.426 0.833
C -0.518 2.417 -4.035
N 0.884 -2.820 3.939

### CC(=O)C[C@](O)(C#N)C[Si](C)(C)C, C9H17NO2Si

Frequencies (harmonic, cm-1): 30, 38, 62, 88, 97, 140, 149, 156, 156, 171, 177, 193, 201, 202, 219, 234, 278, 296, 329, 394, 430, 488, 557, 576, 617, 657, 674, 680, 692, 704, 713, 715, 747, 783, 818, 837, 867, 874, 879, 888, 981, 992, 1064, 1081, 1153, 1187, 1210, 1250, 1287, 1290, 1298, 1302, 1363, 1404, 1430, 1450, 1456, 1456, 1461, 1462, 1469, 1470, 1473, 1479, 1484, 1761, 2277, 3024, 3025, 3029, 3030, 3041, 3044, 3080, 3101, 3105, 3107, 3109, 3112, 3114, 3125, 3131, 3168, 3667
Zero-point energy: 154.1 kcal/mol
Entropy at 298.15 K (vibrations below 60 cm^-1 counted as 60): 554.8 J/(mol K)
Rotational constants (GHz): 1.363, 0.372, 0.356

30
C9H17NO2Si
H 2.102 0.512 -1.848
H 1.672 3.169 1.458
C 2.267 1.348 -1.168
O -0.548 -0.720 -1.274
C -0.484 2.510 -1.848
C -1.584 -4.127 1.400
H 0.064 3.805 1.110
C -0.203 0.680 0.609
H -0.904 -1.624 1.943
H -0.760 -4.233 2.106
H -0.028 3.302 -2.445
H 2.948 1.014 -0.386
H 1.430 4.266 0.100
H -0.710 1.669 -2.503
H 2.761 2.145 -1.727
N 2.209 -1.800 0.454
O -0.979 -3.358 -0.767
H -2.164 -1.222 0.779
C 1.170 -1.328 0.264
C -1.160 -1.645 0.884
C 0.985 3.438 0.655
H 0.233 0.698 1.611
H -0.664 -1.643 -1.549
C -1.216 -3.079 0.392
H -1.425 2.895 -1.453
H -1.767 -5.075 0.905
Si 0.659 1.983 -0.473
C -0.195 -0.754 0.089
H -1.249 0.987 0.711
H -2.460 -3.816 1.969

### Clc1cccc(/C=C\CCc2ccccc2)c1, C16H15Cl

Frequencies (harmonic, cm-1): 25, 48, 52, 70, 95, 141, 158, 200, 237, 252, 311, 346, 363, 409, 417, 432, 458, 490, 507, 551, 589, 628, 656, 697, 708, 729, 745, 763, 783, 806, 844, 856, 886, 905, 918, 924, 963, 984, 993, 996, 1002, 1015, 1017, 1022, 1045, 1050, 1100, 1104, 1121, 1168, 1176, 1181, 1198, 1222, 1224, 1236, 1271, 1311, 1329, 1333, 1349, 1364, 1369, 1422, 1454, 1487, 1491, 1497, 1514, 1533, 1613, 1632, 1642, 1653, 1695, 3036, 3050, 3084, 3114, 3138, 3159, 3162, 3169, 3184, 3185, 3192, 3199, 3200, 3206, 3215
Zero-point energy: 164.5 kcal/mol
Entropy at 298.15 K (vibrations below 60 cm^-1 counted as 60): 509.7 J/(mol K)
Rotational constants (GHz): 0.610, 0.398, 0.303

32
C16H15Cl
H -3.738 -1.395 0.376
C 1.186 -1.830 1.167
H -2.545 -3.304 -0.675
C -2.855 -1.216 -0.220
H -1.138 1.515 1.326
H -2.922 0.912 0.045
C -0.607 -0.746 -1.783
C 2.329 0.465 0.104
C -0.392 2.557 -0.396
C -1.252 0.329 -1.169
H 0.091 -0.501 2.443
H 0.733 -2.719 1.582
H 0.899 1.919 2.719
H -0.515 1.977 -2.392
C -2.197 -2.290 -0.808
H 1.676 2.693 1.346
C 1.393 0.585 1.127
H 2.773 1.358 -0.317
H 2.402 -2.909 -0.238
H 0.034 3.506 -0.702
C -1.078 -2.035 -1.588
C -0.442 2.314 1.081
C -0.712 1.690 -1.365
C 0.947 1.932 1.629
H -0.787 3.217 1.589
Cl -0.241 -3.359 -2.330
C -2.391 0.082 -0.400
C 2.126 -1.937 0.146
H 3.425 -0.861 -1.180
C 0.826 -0.579 1.651
C 2.697 -0.787 -0.384
H 0.277 -0.583 -2.384